Electron affinities of radicals (computed, gas phase, 298.15 K, ±0.5 kcal/mol):

{"radical": "CSC([O])(C#N)CS", "anion": "CSC([O-])(C#N)CS", "electron_affinity_kcal_per_mol": 81.4}
{"radical": "CSC(O)(C#N)C[S]", "anion": "CSC(O)(C#N)C[S-]", "electron_affinity_kcal_per_mol": 70.7}